**Calculated conformers of CP(C)(=O)C/C=C\CBr (isolated molecules, atoms numbered as in the SMILES, hydrogens last, from a machine-learned potential, ±0.1 kcal/mol)**

{"conformer": "1", "shape": "C1-P2-C5-C6 60°; P2-C5-C6-C7 79°; C6-C7-C8-Br9 107°", "delta_e_kcal_per_mol": 0.00}
{"conformer": "2", "shape": "C1-P2-C5-C6 -178°; P2-C5-C6-C7 122°; C6-C7-C8-Br9 -99°", "delta_e_kcal_per_mol": 0.53}
{"conformer": "3", "shape": "C1-P2-C5-C6 -59°; P2-C5-C6-C7 106°; C6-C7-C8-Br9 -115°", "delta_e_kcal_per_mol": 0.88}
{"conformer": "4", "shape": "C1-P2-C5-C6 180°; P2-C5-C6-C7 -109°; C6-C7-C8-Br9 -101°", "delta_e_kcal_per_mol": 1.34}
{"conformer": "5", "shape": "C1-P2-C5-C6 -50°; P2-C5-C6-C7 -100°; C6-C7-C8-Br9 -108°", "delta_e_kcal_per_mol": 1.50}